**Acidities, calculated (isolated molecules, 298.15 K, ±0.02 eV)**

N#CCCC(=O)O:

ion formed	atom	deprotonation enthalpy (eV)
N#CCCC(=O)[O-]	O	14.476
N#C[CH-]CC(=O)O	C	15.311
N#CC[CH-]C(=O)O	C	15.424

CS(=O)C1C2C=CC21:

ion formed	atom	deprotonation enthalpy (eV)
[CH2-]S(=O)C1C2C=CC21	C	16.132
CS(=O)[C-]1C2C=CC12	C	16.234